Calculated positions (Å), a relaxed molecule. Atoms in the order of the SMILES, hydrogens last

FC(F)/C=C\C=C\C1CC1:

atom x y z
F1 -0.637 0.030 4.057
C2 -1.284 0.454 2.933
F3 -2.512 0.884 3.341
C4 -0.535 1.575 2.313
C5 -0.040 1.576 1.068
C6 -0.132 0.510 0.085
C7 0.402 0.630 -1.140
C8 0.395 -0.405 -2.191
C9 1.527 -1.406 -2.248
C10 0.140 -1.849 -1.877
H11 -1.432 -0.410 2.292
H12 -0.405 2.436 2.956
H13 0.489 2.464 0.742
H14 -0.649 -0.403 0.344
H15 0.901 1.562 -1.393
H16 0.049 -0.062 -3.158
H17 1.912 -1.680 -3.219
H18 2.258 -1.356 -1.455
H19 -0.031 -2.124 -0.848
H20 -0.418 -2.426 -2.598